# Computed bonds broken and formed (isolated molecules, 298.15 K, bond dissociation enthalpies in kJ/mol, machine-learned potential, ±2 kJ/mol)

CC(=O)c1nc(Cc2ccccc2)co1 + hydrogen sulfide (S) -> methanethiol (CS) + O=Cc1nc(Cc2ccccc2)co1
Broken: C-C in CC(=O)c1nc(Cc2ccccc2)co1 373, S-H in hydrogen sulfide (S) 380
Formed: C-S in methanethiol (CS) 311, C-H in O=Cc1nc(Cc2ccccc2)co1 390
ΔH = 753 - 701 = 52 kJ/mol

CC(=O)c1ncco1 + chloromethane (CCl) -> methane (C) + CC(=O)c1ncc(Cl)o1
Broken: H-C in CC(=O)c1ncco1 508, C-Cl in chloromethane (CCl) 350
Formed: H-C in methane (C) 438, C-Cl in CC(=O)c1ncc(Cl)o1 423
ΔH = 858 - 861 = -3 kJ/mol